**Reaction energies (calculated, gas phase, 298.15 K, ±0.4 to 0.9 kcal/mol)**

{"reaction": "O=CC1CC1CCl -> C=C1CC1C=O + Cl (hydrogen chloride)", "type": "loss of hydrogen chloride", "delta_h_kcal_per_mol": 25.1, "gibbs_energy_of_reaction_kcal_per_mol": 14.5}
{"reaction": "O=CC1CC1CCl + [H][H] (hydrogen) -> O=CCCCCCl", "type": "opening of the three-membered ring with hydrogen", "delta_h_kcal_per_mol": -33.0, "gibbs_energy_of_reaction_kcal_per_mol": -24.9}
{"reaction": "O=CC1CC1CCl + NO (hydroxylamine) -> ON=CC1CC1CCl + O (water)", "type": "oxime formation", "delta_h_kcal_per_mol": -11.4, "gibbs_energy_of_reaction_kcal_per_mol": -10.0}
{"reaction": "O=CC1CC1CCl + O (water) -> O=CC1CC1CO + Cl (hydrogen chloride)", "type": "exchange of chlorine for hydroxyl", "delta_h_kcal_per_mol": 5.9, "gibbs_energy_of_reaction_kcal_per_mol": 6.5}
{"reaction": "O=CC1CC1CCl + O (water) -> OC(O)C1CC1CCl", "type": "hydration of the carbonyl group", "delta_h_kcal_per_mol": -6.4, "gibbs_energy_of_reaction_kcal_per_mol": 5.1}
{"reaction": "O=CC1CC1CCl + CN (methylamine) -> CN=CC1CC1CCl + O (water)", "type": "imine formation with methylamine", "delta_h_kcal_per_mol": -4.2, "gibbs_energy_of_reaction_kcal_per_mol": -3.1}
{"reaction": "O=CC1CC1CCl + CO (methanol) -> COC(O)C1CC1CCl", "type": "addition of methanol to the carbonyl group", "delta_h_kcal_per_mol": -10.3, "gibbs_energy_of_reaction_kcal_per_mol": 2.4}
{"reaction": "O=CC1CC1CCl + OO (hydrogen peroxide) -> O=C(O)C1CC1CCl + O (water)", "type": "oxidation of the C(=O)-H group with hydrogen peroxide", "delta_h_kcal_per_mol": -88.4, "gibbs_energy_of_reaction_kcal_per_mol": -86.9}
{"reaction": "O=CC1CC1c1ccc([N+](=O)[O-])cc1 + [H][H] (hydrogen) -> O=CCCCc1ccc([N+](=O)[O-])cc1", "type": "opening of the three-membered ring with hydrogen", "delta_h_kcal_per_mol": -32.4, "gibbs_energy_of_reaction_kcal_per_mol": -24.3}
{"reaction": "O=CC1CC1c1ccc([N+](=O)[O-])cc1 + O[N+](=O)[O-] (nitric acid) -> O=CC1CC1c1ccc([N+](=O)[O-])cc1[N+](=O)[O-] + O (water)", "type": "nitration of the aromatic ring with nitric acid", "delta_h_kcal_per_mol": -24.4, "gibbs_energy_of_reaction_kcal_per_mol": -22.8}
{"reaction": "O=CC1CC1c1ccc([N+](=O)[O-])cc1 + O[N+](=O)[O-] (nitric acid) -> O=CC1CC1c1ccc([N+](=O)[O-])c([N+](=O)[O-])c1 + O (water)", "type": "nitration of the aromatic ring with nitric acid", "delta_h_kcal_per_mol": -19.1, "gibbs_energy_of_reaction_kcal_per_mol": -17.5}
{"reaction": "O=CC1CC1c1ccc([N+](=O)[O-])cc1 + 3 [H][H] (hydrogen) -> Nc1ccc(C2CC2C=O)cc1 + 2 O (water)", "type": "reduction of the nitro group with hydrogen", "delta_h_kcal_per_mol": -108.4, "gibbs_energy_of_reaction_kcal_per_mol": -105.4}
{"reaction": "O=CC1CC1c1ccc([N+](=O)[O-])cc1 + [H][H] (hydrogen) -> O=[N+]([O-])c1ccc(C2CC2CO)cc1", "type": "hydrogenation of the C=O bond", "delta_h_kcal_per_mol": -15.1, "gibbs_energy_of_reaction_kcal_per_mol": -6.4}
{"reaction": "O=CC1CC1c1ccc([N+](=O)[O-])cc1 + ClCl (chlorine) -> O=CC1CC1(Cl)c1ccc([N+](=O)[O-])cc1 + Cl (hydrogen chloride)", "type": "chlorination of a saturated carbon", "delta_h_kcal_per_mol": -25.0, "gibbs_energy_of_reaction_kcal_per_mol": -24.2}
{"reaction": "O=CC1CC1c1ccc([N+](=O)[O-])cc1 + O (water) -> O=[N+]([O-])c1ccc(C2CC2C(O)O)cc1", "type": "hydration of the carbonyl group", "delta_h_kcal_per_mol": -5.8, "gibbs_energy_of_reaction_kcal_per_mol": 5.9}
{"reaction": "O=CC1CC1c1ccc([N+](=O)[O-])cc1 + C#N (hydrogen cyanide) -> N#CC(O)C1CC1c1ccc([N+](=O)[O-])cc1", "type": "addition of hydrogen cyanide to the carbonyl group", "delta_h_kcal_per_mol": -10.0, "gibbs_energy_of_reaction_kcal_per_mol": 1.1}
{"reaction": "O=[N+]([O-])c1ccc(C2CC2)cc1 ((4-nitrophenyl)cyclopropane) + ClCl (chlorine) -> O=[N+]([O-])c1ccc(C2(Cl)CC2)cc1 + Cl (hydrogen chloride)", "type": "chlorination of a saturated carbon", "delta_h_kcal_per_mol": -27.1, "gibbs_energy_of_reaction_kcal_per_mol": -26.5}
{"reaction": "O=[N+]([O-])c1ccc(C2CC2)cc1 ((4-nitrophenyl)cyclopropane) + [H][H] (hydrogen) -> CC(C)c1ccc([N+](=O)[O-])cc1", "type": "opening of the three-membered ring with hydrogen", "delta_h_kcal_per_mol": -36.4, "gibbs_energy_of_reaction_kcal_per_mol": -28.6}
{"reaction": "O=[N+]([O-])c1ccc(C2CC2)cc1 ((4-nitrophenyl)cyclopropane) + ClCl (chlorine) -> O=[N+]([O-])c1ccc(C2CC2)c(Cl)c1 + Cl (hydrogen chloride)", "type": "chlorination of the aromatic ring", "delta_h_kcal_per_mol": -27.4, "gibbs_energy_of_reaction_kcal_per_mol": -26.9}
{"reaction": "O=[N+]([O-])c1ccc(C2CC2)cc1 ((4-nitrophenyl)cyclopropane) + ClCl (chlorine) -> O=[N+]([O-])c1ccc(C2CC2)cc1Cl + Cl (hydrogen chloride)", "type": "chlorination of the aromatic ring", "delta_h_kcal_per_mol": -22.2, "gibbs_energy_of_reaction_kcal_per_mol": -21.7}
{"reaction": "O=[N+]([O-])c1ccc(C2CC2)cc1 ((4-nitrophenyl)cyclopropane) + ClCl (chlorine) -> O=[N+]([O-])c1ccc(C2CC2Cl)cc1 + Cl (hydrogen chloride)", "type": "chlorination of a saturated carbon", "delta_h_kcal_per_mol": -27.4, "gibbs_energy_of_reaction_kcal_per_mol": -26.8}
{"reaction": "O=[N+]([O-])c1ccc(C2CC2)cc1 ((4-nitrophenyl)cyclopropane) + [H][H] (hydrogen) -> CCCc1ccc([N+](=O)[O-])cc1", "type": "opening of the three-membered ring with hydrogen", "delta_h_kcal_per_mol": -35.5, "gibbs_energy_of_reaction_kcal_per_mol": -28.2}
{"reaction": "O=[N+]([O-])c1ccc(C2CC2)cc1 ((4-nitrophenyl)cyclopropane) + O[N+](=O)[O-] (nitric acid) -> O=[N+]([O-])c1ccc(C2CC2)c([N+](=O)[O-])c1 + O (water)", "type": "nitration of the aromatic ring with nitric acid", "delta_h_kcal_per_mol": -24.5, "gibbs_energy_of_reaction_kcal_per_mol": -23.1}
{"reaction": "O=[N+]([O-])c1ccc(C2CC2)cc1 ((4-nitrophenyl)cyclopropane) + 3 [H][H] (hydrogen) -> Nc1ccc(C2CC2)cc1 ((4-aminophenyl)cyclopropane) + 2 O (water)", "type": "reduction of the nitro group with hydrogen", "delta_h_kcal_per_mol": -107.7, "gibbs_energy_of_reaction_kcal_per_mol": -104.6}
{"reaction": "O=[N+]([O-])c1ccc(C2CC2CF)cc1 + O[N+](=O)[O-] (nitric acid) -> O=[N+]([O-])c1ccc(C2CC2CF)cc1[N+](=O)[O-] + O (water)", "type": "nitration of the aromatic ring with nitric acid", "delta_h_kcal_per_mol": -19.3, "gibbs_energy_of_reaction_kcal_per_mol": -17.7}
{"reaction": "O=[N+]([O-])c1ccc(C2CC2CF)cc1 + ClCl (chlorine) -> O=[N+]([O-])c1ccc(C2CC2(Cl)CF)cc1 + Cl (hydrogen chloride)", "type": "chlorination of a saturated carbon", "delta_h_kcal_per_mol": -27.4, "gibbs_energy_of_reaction_kcal_per_mol": -26.5}
{"reaction": "O=[N+]([O-])c1ccc(C2CC2CF)cc1 + ClCl (chlorine) -> O=[N+]([O-])c1ccc(C2CC2CF)cc1Cl + Cl (hydrogen chloride)", "type": "chlorination of the aromatic ring", "delta_h_kcal_per_mol": -22.1, "gibbs_energy_of_reaction_kcal_per_mol": -21.5}
{"reaction": "O=[N+]([O-])c1ccc(C2CC2CF)cc1 + O[N+](=O)[O-] (nitric acid) -> O=[N+]([O-])c1ccc(C2CC2CF)c([N+](=O)[O-])c1 + O (water)", "type": "nitration of the aromatic ring with nitric acid", "delta_h_kcal_per_mol": -25.1, "gibbs_energy_of_reaction_kcal_per_mol": -23.6}
{"reaction": "O=[N+]([O-])c1ccc(C2CC2CF)cc1 + [H][H] (hydrogen) -> O=[N+]([O-])c1ccc(CCCCF)cc1", "type": "opening of the three-membered ring with hydrogen", "delta_h_kcal_per_mol": -34.3, "gibbs_energy_of_reaction_kcal_per_mol": -26.3}
{"reaction": "O=[N+]([O-])c1ccc(C2CC2CF)cc1 + 3 [H][H] (hydrogen) -> Nc1ccc(C2CC2CF)cc1 + 2 O (water)", "type": "reduction of the nitro group with hydrogen", "delta_h_kcal_per_mol": -108.5, "gibbs_energy_of_reaction_kcal_per_mol": -105.4}
{"reaction": "O=[N+]([O-])c1ccc(C2CC2CF)cc1 + ClCl (chlorine) -> O=[N+]([O-])c1ccc(C2CC2CF)c(Cl)c1 + Cl (hydrogen chloride)", "type": "chlorination of the aromatic ring", "delta_h_kcal_per_mol": -27.9, "gibbs_energy_of_reaction_kcal_per_mol": -27.2}
{"reaction": "O=[N+]([O-])c1ccc(C2CC2CF)cc1 + [H][H] (hydrogen) -> CC(CF)Cc1ccc([N+](=O)[O-])cc1", "type": "opening of the three-membered ring with hydrogen", "delta_h_kcal_per_mol": -36.1, "gibbs_energy_of_reaction_kcal_per_mol": -28.0}
{"reaction": "OB(O)C1CC1 (dihydroxyborylcyclopropane) + [H][H] (hydrogen) -> CC(C)B(O)O", "type": "opening of the three-membered ring with hydrogen", "delta_h_kcal_per_mol": -32.9, "gibbs_energy_of_reaction_kcal_per_mol": -24.9}
{"reaction": "OB(O)C1CC1 (dihydroxyborylcyclopropane) + [H][H] (hydrogen) -> CCCB(O)O", "type": "opening of the three-membered ring with hydrogen", "delta_h_kcal_per_mol": -33.6, "gibbs_energy_of_reaction_kcal_per_mol": -25.7}
{"reaction": "OB(O)C1CC1 (dihydroxyborylcyclopropane) + ClCl (chlorine) -> OB(O)C1CC1Cl + Cl (hydrogen chloride)", "type": "chlorination of a saturated carbon", "delta_h_kcal_per_mol": -28.6, "gibbs_energy_of_reaction_kcal_per_mol": -27.8}
{"reaction": "OB(O)C1CC1 (dihydroxyborylcyclopropane) + ClCl (chlorine) -> OB(O)C1(Cl)CC1 + Cl (hydrogen chloride)", "type": "chlorination of a saturated carbon", "delta_h_kcal_per_mol": -31.1, "gibbs_energy_of_reaction_kcal_per_mol": -30.3}
{"reaction": "OB(O)C1CC1CCl + ClCl (chlorine) -> OB(O)C1CC1C(Cl)Cl + Cl (hydrogen chloride)", "type": "chlorination of a saturated carbon", "delta_h_kcal_per_mol": -27.3, "gibbs_energy_of_reaction_kcal_per_mol": -26.3}
{"reaction": "OB(O)C1CC1CCl + C (methane) -> CC1CC1B(O)O + CCl (chloromethane)", "type": "exchange of groups with methane", "delta_h_kcal_per_mol": 5.0, "gibbs_energy_of_reaction_kcal_per_mol": 3.7}
{"reaction": "OB(O)C1CC1CCl + ClCl (chlorine) -> OB(O)C1(Cl)CC1CCl + Cl (hydrogen chloride)", "type": "chlorination of a saturated carbon", "delta_h_kcal_per_mol": -29.7, "gibbs_energy_of_reaction_kcal_per_mol": -28.8}
{"reaction": "OB(O)C1CC1CCl + [H][H] (hydrogen) -> CC(CCl)CB(O)O", "type": "opening of the three-membered ring with hydrogen", "delta_h_kcal_per_mol": -33.6, "gibbs_energy_of_reaction_kcal_per_mol": -25.5}
{"reaction": "OB(O)C1CC1CCl + O (water) -> OCC1CC1B(O)O + Cl (hydrogen chloride)", "type": "exchange of chlorine for hydroxyl", "delta_h_kcal_per_mol": 6.1, "gibbs_energy_of_reaction_kcal_per_mol": 7.6}
{"reaction": "OB(O)C1CC1CCl + [H][H] (hydrogen) -> CC(CCCl)B(O)O", "type": "opening of the three-membered ring with hydrogen", "delta_h_kcal_per_mol": -30.5, "gibbs_energy_of_reaction_kcal_per_mol": -22.4}
{"reaction": "OB(O)C1CC1CCl -> C=C1CC1B(O)O + Cl (hydrogen chloride)", "type": "loss of hydrogen chloride", "delta_h_kcal_per_mol": 24.6, "gibbs_energy_of_reaction_kcal_per_mol": 13.9}
{"reaction": "OB(O)C1CC1Oc1ccccc1 + O[N+](=O)[O-] (nitric acid) -> O=[N+]([O-])c1ccc(OC2CC2B(O)O)cc1 + O (water)", "type": "nitration of the aromatic ring with nitric acid", "delta_h_kcal_per_mol": -31.0, "gibbs_energy_of_reaction_kcal_per_mol": -29.5}
{"reaction": "OB(O)C1CC1Oc1ccccc1 + [H][H] (hydrogen) -> CC(CB(O)O)Oc1ccccc1", "type": "opening of the three-membered ring with hydrogen", "delta_h_kcal_per_mol": -37.0, "gibbs_energy_of_reaction_kcal_per_mol": -29.0}
{"reaction": "OB(O)C1CC1Oc1ccccc1 + ClCl (chlorine) -> OB(O)C1C(Cl)C1Oc1ccccc1 + Cl (hydrogen chloride)", "type": "chlorination of a saturated carbon", "delta_h_kcal_per_mol": -28.0, "gibbs_energy_of_reaction_kcal_per_mol": -27.9}
{"reaction": "OB(O)C1CC1Oc1ccccc1 + ClCl (chlorine) -> OB(O)C1CC1Oc1cccc(Cl)c1 + Cl (hydrogen chloride)", "type": "chlorination of the aromatic ring", "delta_h_kcal_per_mol": -29.2, "gibbs_energy_of_reaction_kcal_per_mol": -28.5}
{"reaction": "OB(O)C1CC1Oc1ccccc1 + ClCl (chlorine) -> OB(O)C1CC1Oc1ccccc1Cl + Cl (hydrogen chloride)", "type": "chlorination of the aromatic ring", "delta_h_kcal_per_mol": -28.1, "gibbs_energy_of_reaction_kcal_per_mol": -27.3}
{"reaction": "OB(O)C1CC1Oc1ccccc1 + [H][H] (hydrogen) -> OB(O)CCCOc1ccccc1", "type": "opening of the three-membered ring with hydrogen", "delta_h_kcal_per_mol": -31.8, "gibbs_energy_of_reaction_kcal_per_mol": -24.2}
{"reaction": "OB(O)C1CC1Oc1ccccc1 + ClCl (chlorine) -> OB(O)C1(Cl)CC1Oc1ccccc1 + Cl (hydrogen chloride)", "type": "chlorination of a saturated carbon", "delta_h_kcal_per_mol": -28.4, "gibbs_energy_of_reaction_kcal_per_mol": -28.0}
{"reaction": "OB(O)C1CC1Oc1ccccc1 + O[N+](=O)[O-] (nitric acid) -> O=[N+]([O-])c1ccccc1OC1CC1B(O)O + O (water)", "type": "nitration of the aromatic ring with nitric acid", "delta_h_kcal_per_mol": -27.5, "gibbs_energy_of_reaction_kcal_per_mol": -25.5}
{"reaction": "OCC1CC1 (hydroxymethylcyclopropane) -> C=C1CC1 + O (water)", "type": "loss of water", "delta_h_kcal_per_mol": 19.0, "gibbs_energy_of_reaction_kcal_per_mol": 8.2}
{"reaction": "OCC1CC1 (hydroxymethylcyclopropane) + C (methane) -> CC1CC1 (methylcyclopropane) + CO (methanol)", "type": "exchange of groups with methane", "delta_h_kcal_per_mol": 6.3, "gibbs_energy_of_reaction_kcal_per_mol": 4.4}
{"reaction": "OCC1CC1 (hydroxymethylcyclopropane) + [H][H] (hydrogen) -> CC(C)CO", "type": "opening of the three-membered ring with hydrogen", "delta_h_kcal_per_mol": -37.3, "gibbs_energy_of_reaction_kcal_per_mol": -29.5}
{"reaction": "OCC1CC1 (hydroxymethylcyclopropane) + [H][H] (hydrogen) -> CCCCO (1-butanol)", "type": "opening of the three-membered ring with hydrogen", "delta_h_kcal_per_mol": -35.5, "gibbs_energy_of_reaction_kcal_per_mol": -28.0}
{"reaction": "OCC1CC1 (hydroxymethylcyclopropane) + ClCl (chlorine) -> OC(Cl)C1CC1 + Cl (hydrogen chloride)", "type": "chlorination of a saturated carbon", "delta_h_kcal_per_mol": -33.9, "gibbs_energy_of_reaction_kcal_per_mol": -33.2}
{"reaction": "OCC1CC1 (hydroxymethylcyclopropane) + ClCl (chlorine) -> OCC1CC1Cl + Cl (hydrogen chloride)", "type": "chlorination of a saturated carbon", "delta_h_kcal_per_mol": -28.4, "gibbs_energy_of_reaction_kcal_per_mol": -27.8}
{"reaction": "OCC1CC1 (hydroxymethylcyclopropane) -> O=CC1CC1 (formylcyclopropane) + [H][H] (hydrogen)", "type": "loss of hydrogen from the alcohol", "delta_h_kcal_per_mol": 14.8, "gibbs_energy_of_reaction_kcal_per_mol": 6.1}